**Reaction energies (calculated, gas phase, 298.15 K, ±1.8 to 5 kJ/mol)**

reaction	ΔH (kJ/mol)	ΔG (kJ/mol)	log10 K
FC(F)c1cnnn1C=Nc1ccsn1 + ClCl (chlorine) → FC(F)c1c(Cl)nnn1C=Nc1ccsn1 + Cl (hydrogen chloride)	-100	-97	17.0
FC(F)c1cnnn1C=Nc1ccsn1 + O[N+](=O)[O-] (nitric acid) → O=[N+]([O-])c1cc(N=Cn2nncc2C(F)F)ns1 + O (water)	-92	-86	15.0
FC(F)c1cnnn1C=Nc1ccsn1 + O[N+](=O)[O-] (nitric acid) → O=[N+]([O-])c1nnn(C=Nc2ccsn2)c1C(F)F + O (water)	-77	-70	12.3
FC(F)c1cnnn1C=Nc1ccsn1 + [H][H] (hydrogen) → FC(F)c1cnnn1CNc1ccsn1	-109	-71	12.5
FC(F)c1cnnn1C=Nc1ccsn1 + C (methane) → Cc1cnnn1C=Nc1ccsn1 + FCF	3	-5	0.8
FC(F)c1cnnn1C=Nc1ccsn1 + ClCl (chlorine) → FC(F)c1cnnn1C=Nc1nscc1Cl + Cl (hydrogen chloride)	-108	-105	18.4
FC(F)c1cnnn1C=Nc1ccsn1 + ClCl (chlorine) → FC(F)(Cl)c1cnnn1C=Nc1ccsn1 + Cl (hydrogen chloride)	-108	-103	18.1
CCc1cccc2cc(C(N)=O)[nH]c12 + ClCl (chlorine) → CC(Cl)c1cccc2cc(C(N)=O)[nH]c12 + Cl (hydrogen chloride)	-128	-123	21.5
CCc1cccc2cc(C(N)=O)[nH]c12 + C (methane) → CC (ethane) + Cc1cccc2cc(C(N)=O)[nH]c12	10	4	-0.8
CCc1cccc2cc(C(N)=O)[nH]c12 + ClCl (chlorine) → NC(=O)c1cc2cccc(CCCl)c2[nH]1 + Cl (hydrogen chloride)	-119	-117	20.4
CCc1cccc2cc(C(N)=O)[nH]c12 + ClCl (chlorine) → CCc1ccc(Cl)c2cc(C(N)=O)[nH]c12 + Cl (hydrogen chloride)	-127	-126	22.1
CCc1cccc2cc(C(N)=O)[nH]c12 + O (water) → CCc1cccc2cc(C(=O)O)[nH]c12 + N (ammonia)	6	9	-1.6
CCc1cccc2cc(C(N)=O)[nH]c12 + ClCl (chlorine) → CCc1c(Cl)ccc2cc(C(N)=O)[nH]c12 + Cl (hydrogen chloride)	-124	-122	21.3
CCc1cccc2cc(C(N)=O)[nH]c12 + O[N+](=O)[O-] (nitric acid) → CCc1cc([N+](=O)[O-])cc2cc(C(N)=O)[nH]c12 + O (water)	-135	-131	22.9
CCc1cccc2cc(C(N)=O)[nH]c12 + C (methane) → CCc1cccc2cc(C)[nH]c12 + NC=O (formamide)	46	35	-6.2
c1ccc(OC[SiH2]C2CO2)cc1 + ClCl (chlorine) → ClC(Oc1ccccc1)[SiH2]C1CO1 + Cl (hydrogen chloride)	-128	-125	21.9
c1ccc(OC[SiH2]C2CO2)cc1 + O (water) → OCC(O)[SiH2]COc1ccccc1	-86	-41	7.2
c1ccc(OC[SiH2]C2CO2)cc1 + ClCl (chlorine) → Clc1ccc(OC[SiH2]C2CO2)cc1 + Cl (hydrogen chloride)	-121	-119	20.8
c1ccc(OC[SiH2]C2CO2)cc1 + O[N+](=O)[O-] (nitric acid) → O=[N+]([O-])c1cccc(OC[SiH2]C2CO2)c1 + O (water)	-127	-121	21.2
c1ccc(OC[SiH2]C2CO2)cc1 + ClCl (chlorine) → Clc1cccc(OC[SiH2]C2CO2)c1 + Cl (hydrogen chloride)	-123	-120	21.1
c1ccc(OC[SiH2]C2CO2)cc1 + O[N+](=O)[O-] (nitric acid) → O=[N+]([O-])c1ccc(OC[SiH2]C2CO2)cc1 + O (water)	-131	-125	21.8
c1ccc(OC[SiH2]C2CO2)cc1 + ClCl (chlorine) → ClC1OC1[SiH2]COc1ccccc1 + Cl (hydrogen chloride)	-130	-127	22.2
NCc1cccnc1[N+](=O)[O-] + ClCl (chlorine) → NCc1ccc(Cl)nc1[N+](=O)[O-] + Cl (hydrogen chloride)	-122	-121	21.1
NCc1cccnc1[N+](=O)[O-] + C (methane) → CN (methylamine) + Cc1cccnc1[N+](=O)[O-]	18	9	-1.5
NCc1cccnc1[N+](=O)[O-] + ClCl (chlorine) → NC(Cl)c1cccnc1[N+](=O)[O-] + Cl (hydrogen chloride)	-131	-127	22.2
NCc1cccnc1[N+](=O)[O-] + ClCl (chlorine) → NCc1cc(Cl)cnc1[N+](=O)[O-] + Cl (hydrogen chloride)	-116	-114	20.1
NCc1cccnc1[N+](=O)[O-] + O[N+](=O)[O-] (nitric acid) → NCc1cc([N+](=O)[O-])cnc1[N+](=O)[O-] + O (water)	-109	-104	18.3
NCc1cccnc1[N+](=O)[O-] + 3 [H][H] (hydrogen) → NCc1cccnc1N + 2 O (water)	-507	-490	85.9
NCc1cccnc1[N+](=O)[O-] + O[N+](=O)[O-] (nitric acid) → NCc1c([N+](=O)[O-])ccnc1[N+](=O)[O-] + O (water)	-99	-91	16.0
CSCC(C)(C#Cc1csc(N)c1C(=O)O)CB(O)OCCO + [H][H] (hydrogen) → CSCC(C)(C=Cc1csc(N)c1C(=O)O)CB(O)OCCO	-157	-116	20.2
CSCC(C)(C#Cc1csc(N)c1C(=O)O)CB(O)OCCO + OO (hydrogen peroxide) → CS(=O)CC(C)(C#Cc1csc(N)c1C(=O)O)CB(O)OCCO + O (water)	-197	-189	33.1
CSCC(C)(C#Cc1csc(N)c1C(=O)O)CB(O)OCCO + ClCl (chlorine) → CSCC(C)(C#Cc1csc(N)c1C(=O)O)CB(O)OCC(O)Cl + Cl (hydrogen chloride)	-131	-123	21.6
CSCC(C)(C#Cc1csc(N)c1C(=O)O)CB(O)OCCO → CSCC(C)(C#Cc1csc(N)c1C(=O)O)CB(O)OCC=O + [H][H] (hydrogen)	81	48	-8.3
CSCC(C)(C#Cc1csc(N)c1C(=O)O)CB(O)OCCO + CN (methylamine) → CNC(=O)c1c(C#CC(C)(CSC)CB(O)OCCO)csc1N + O (water)	-18	-11	1.9
CSCC(C)(C#Cc1csc(N)c1C(=O)O)CB(O)OCCO → C=COB(O)CC(C)(C#Cc1csc(N)c1C(=O)O)CSC + O (water)	29	-14	2.5
CSCC(C)(C#Cc1csc(N)c1C(=O)O)CB(O)OCCO + ClCl (chlorine) → CSCC(C)(C#Cc1c(Cl)sc(N)c1C(=O)O)CB(O)OCCO + Cl (hydrogen chloride)	-118	-113	19.7
CSCC(C)(C#Cc1csc(N)c1C(=O)O)CB(O)OCCO + CO (methanol) → COC(=O)c1c(C#CC(C)(CSC)CB(O)OCCO)csc1N + O (water)	-17	-10	1.7
C=CC=CC(=O)CCO + O (water) → C=CC=CC(O)(O)CCO	-13	37	-6.4
C=CC=CC(=O)CCO + ClCl (chlorine) → C=CC=CC(=O)C(Cl)CO + Cl (hydrogen chloride)	-114	-111	19.4
C=CC=CC(=O)CCO + C=C (ethylene) → O=C(CCO)C1C=CCCC1	-153	-95	16.6
C=CC=CC(=O)CCO + [H][H] (hydrogen) → C=CCCC(=O)CCO	-97	-61	10.8
C=CC=CC(=O)CCO + O (water) → C=CCC(O)C(=O)CCO	-21	26	-4.5
C=CC=CC(=O)CCO + Cl (hydrogen chloride) → O=C(C=CCCCl)CCO	-43	1	-0.1
C=CC=CC(=O)CCO + CO (methanol) → C=CC=CC(O)(CCO)OC	-12	38	-6.7
C=CC=CC(=O)CCO + O (water) → C=CC(O)CC(=O)CCO	-19	29	-5.1
CC(N)CCCl → C=CC(C)N + Cl (hydrogen chloride)	65	21	-3.6
CC(N)CCCl + C (methane) → CC (ethane) + NCCCCl	24	20	-3.5
CC(N)CCCl + ClCl (chlorine) → CC(N)CC(Cl)Cl + Cl (hydrogen chloride)	-117	-114	20.0
CC(N)CCCl + ClCl (chlorine) → NC(CCl)CCCl + Cl (hydrogen chloride)	-123	-120	20.9
CC(N)CCCl + O (water) → CC(N)CCO + Cl (hydrogen chloride)	17	22	-3.9